**Computed geometry and vibrations of CCO[C@H]1CCC[C@H]2CCC[C@@H](C)C[C@@H]21, C14H26O (isolated molecules, Å, at the energy minimum)**

41
C14H26O
C -0.49 -1.36 -1.16
H 1.93 1.49 -2.48
C -1.83 -2.64 0.71
C -0.05 -0.25 -0.19
C 0.51 0.96 -0.95
H 0.67 -0.05 2.69
H 1.56 5.08 0.52
H -0.16 -2.28 2.01
C 1.59 4.02 0.77
H 2.62 3.74 0.97
O 1.04 1.85 0.03
C -0.87 -2.67 -0.47
H -2.36 -0.25 2.41
C 0.57 -1.67 -2.22
C -1.22 -2.00 1.96
H 0.17 -2.41 -2.92
H 1.01 3.86 1.67
H -2.11 -3.67 0.94
H 1.80 -0.69 -3.70
C -1.21 0.22 0.69
C -1.35 -0.48 2.05
C 1.02 3.20 -0.37
H -2.14 0.09 0.12
H 1.62 3.35 -1.28
H -1.38 -0.98 -1.68
C 1.58 0.59 -1.97
H -1.10 1.29 0.88
H 1.43 -2.13 -1.72
H 2.43 0.16 -1.43
H -2.76 -2.12 0.44
H 0.77 -0.63 0.43
H -0.00 3.51 -0.59
H 0.06 -3.15 -0.13
H -0.43 -0.44 4.01
H -0.32 1.45 -1.47
H 0.20 0.01 -3.52
H -0.51 1.14 3.23
C -0.35 0.07 3.06
C 1.03 -0.43 -2.96
H -1.27 -3.34 -1.24
H -1.68 -2.43 2.86

Frequencies (harmonic, cm-1): 43, 47, 65, 94, 103, 137, 195, 222, 235, 252, 279, 283, 309, 324, 340, 374, 381, 406, 450, 460, 477, 502, 522, 562, 601, 774, 800, 822, 839, 843, 874, 890, 905, 924, 950, 961, 973, 986, 1003, 1026, 1028, 1061, 1076, 1092, 1104, 1117, 1130, 1134, 1141, 1160, 1166, 1178, 1190, 1197, 1226, 1243, 1246, 1257, 1276, 1298, 1303, 1308, 1319, 1331, 1342, 1345, 1370, 1376, 1380, 1384, 1388, 1395, 1396, 1398, 1402, 1407, 1413, 1417, 1441, 1481, 1486, 1490, 1491, 1495, 1499, 1502, 1503, 1505, 1508, 1509, 1534, 2944, 2975, 2983, 3000, 3001, 3006, 3010, 3012, 3019, 3020, 3022, 3027, 3029, 3030, 3048, 3049, 3061, 3064, 3067, 3074, 3077, 3083, 3100, 3107, 3127, 3133
Zero-point energy: 1003.3 kJ/mol
Entropy at 298.15 K (vibrations below 60 cm^-1 counted as 60): 515.3 J/(mol K)
Rotational constants (GHz): 0.722, 0.487, 0.312